Geometry, calculated (isolated molecules, Å, at the energy minimum)

COC(=O)/C=C/C=N\c1cccs1, C9H9NO2S:

22
COC(=O)/C=C/C=N\c1cccs1
C 2.2359 2.8601 2.8323
C -1.0762 -1.9699 -0.9645
C -1.6338 -4.1124 -1.6942
C -0.6911 0.3785 -0.3968
H -1.6521 2.0831 -1.3274
H 3.6023 1.3675 2.0843
S 0.7675 3.5703 2.3150
C -1.2694 -0.5233 -1.2020
H -0.5984 -4.4025 -1.8502
C 1.8110 1.7441 0.8450
H -1.8841 -0.2316 -2.0430
O -1.7772 -2.6958 -1.8492
O -0.3846 -2.4484 -0.1003
C 2.6850 1.9190 1.9495
C 0.7076 2.5613 0.9153
H 2.6871 3.1664 3.7605
H 2.0014 1.0788 0.0173
N -0.3296 2.7822 0.0167
H -0.0874 0.0348 0.4325
H -2.2749 -4.5537 -2.4477
H -1.9420 -4.4155 -0.6975
C -0.8971 1.8068 -0.5957

Rotational constants (GHz): 1.928, 0.264, 0.241

COC(=O)/C=C\C=N/c1cccs1, C9H9NO2S:

22
COC(=O)/C=C\C=N/c1cccs1
H 4.4095 1.3346 -1.8336
C -3.9936 -0.9997 -0.2846
H 0.6689 2.3170 0.0935
C 0.2784 -1.0725 0.6979
O 2.8043 -0.1368 -0.4400
O 3.0039 2.0994 -0.5109
H -4.6571 -0.5076 -0.9784
C -2.5777 -0.9710 -0.3839
C 2.3225 0.9611 -0.2994
H 4.7691 2.9018 -1.0534
H -5.4447 -1.8781 1.1143
H -2.0283 -0.4972 -1.1830
H 1.3066 -1.3971 0.7852
C 0.9381 1.2709 0.1171
C -4.4303 -1.7195 0.7913
C 0.0346 0.3571 0.5091
H -0.9587 0.7057 0.7638
H 4.9125 1.3753 -0.1364
S -3.1309 -2.4010 1.6737
C 4.3654 1.9066 -0.9107
N -0.6268 -1.9753 0.8412
C -1.9657 -1.6739 0.6272

Rotational constants (GHz): 2.653, 0.252, 0.239

COC(=O)/C=C\C=N\c1cccs1, C9H9NO2S:

22
COC(=O)/C=C\C=N\c1cccs1
C -1.9267 -0.7777 -1.4572
H -0.7336 -2.0345 -5.4172
N -0.7158 0.5287 1.6893
C -1.8233 -0.3043 -0.2021
H -2.7241 -0.2010 0.3898
H -2.8975 -1.0436 -1.8487
C -0.2203 -1.6615 -4.5389
O 0.3732 -0.7569 -2.1634
C 2.6507 1.5202 3.2441
C 0.3850 1.3694 3.6807
O -1.2431 -1.4416 -3.5623
H 0.4994 -2.3892 -4.1740
C -0.7947 -0.9729 -2.3852
S 2.0389 0.9236 1.7592
C 1.6686 1.7102 4.1743
C 0.4107 0.9226 2.3832
H 0.2958 -0.7310 -4.7596
C -0.6093 0.0985 0.4804
H 3.7070 1.7007 3.3510
H 1.8584 2.0788 5.1699
H 0.3382 0.0215 -0.0484
H -0.5376 1.4400 4.2348

Rotational constants (GHz): 2.088, 0.272, 0.241

COC(=O)/N=C\C=C/Br, C5H6BrNO2:

15
COC(=O)/N=C\C=C/Br
H -1.0614 -0.2446 3.3754
H -2.1454 -0.2892 1.9752
O -0.0936 1.2558 1.4729
H -0.6301 0.8959 -3.4774
C -1.3478 -0.8131 2.4952
C 1.4345 0.0635 -0.8251
N 1.4634 -0.1071 0.4399
Br 1.7007 0.2149 -4.0687
H -0.6345 0.7275 -1.0722
H -1.6598 -1.8141 2.7673
C 0.3134 0.1571 1.1952
C 0.2483 0.5825 -2.9367
O -0.2186 -0.9881 1.6305
H 2.3575 -0.1154 -1.3660
C 0.2734 0.4746 -1.6055

Rotational constants (GHz): 4.223, 0.354, 0.351

COC(=O)/N=C\C=C\Br, C5H6BrNO2:

15
COC(=O)/N=C\C=C\Br
H 2.2739 -1.4513 1.1125
H -2.3886 1.3515 -0.2893
C -0.2734 -0.9205 0.7895
C 1.6421 -1.4347 1.9966
O 0.5257 -0.5592 1.7962
C -0.7850 1.8390 -2.2829
N -1.3810 -0.0638 0.7286
C -1.4921 0.7375 -0.2580
H -1.6694 2.4593 -2.2826
Br 0.3625 2.1637 -3.7219
H 2.1791 -1.0268 2.8445
H 1.2950 -2.4424 2.2071
O -0.1039 -1.8828 0.0855
H 0.3521 0.3080 -1.3804
C -0.5369 0.9226 -1.3452

Rotational constants (GHz): 2.721, 0.368, 0.344

COC(=O)/N=C/C=C\C(C)=O, C7H9NO3:

20
COC(=O)/N=C/C=C\C(C)=O
C -3.2899 2.1528 -1.5386
H -0.8433 2.1281 -2.5667
H 1.7920 -3.2872 2.6657
C -0.8595 1.4662 -1.7097
H -4.2258 1.8738 -1.0667
H 3.3110 -3.8163 1.8891
H -0.3488 -0.0959 0.5457
C -2.2024 1.1997 -1.1204
H 1.2263 1.2503 -1.7739
O 2.5257 -2.1428 1.0947
C 2.7416 -2.9664 2.2457
H 3.2991 -2.4178 2.9999
C 1.8136 -1.0437 1.3412
H -3.0179 3.1705 -1.2565
O -2.4134 0.2771 -0.3597
H -3.3996 2.1379 -2.6234
C 0.5025 0.1397 -0.0861
N 1.6833 -0.2923 0.1546
O 1.3937 -0.7207 2.4225
C 0.3118 0.9871 -1.2576

Rotational constants (GHz): 3.311, 0.408, 0.384